## Bonds broken and formed, computed (gas phase, 298.15 K, bond dissociation enthalpies in kJ/mol, machine-learned potential, ±2 kJ/mol)

CCC(=O)N(C)CC(=O)O + ClCl (chlorine) -> CCl (chloromethane) + CN(CC(=O)O)C(=O)CCl; broken C-C in CCC(=O)N(C)CC(=O)O 362.7, Cl-Cl in ClCl (chlorine) 242.0; formed C-Cl in CCl (chloromethane) 349.7, C-Cl in CN(CC(=O)O)C(=O)CCl 326.3; ΔH 604.7 - 676.0 = -71.3 kJ/mol